Relaxed molecules: calculated positions (Å); atoms in the order of the SMILES, hydrogens last

C/[N+]([O-])=C/c1ccc([N+](=O)[O-])cc1

Angles: C1–N2–O3 115°, C1–N2–C4 120°, O3–N2–C4 126°, N2–C4–C5 126°, C4–C5–C6 125°, C4–C5–C13 116°, C6–C5–C13 119°, C5–C6–C7 120°, C6–C7–C8 119°, C7–C8–N9 119°, C7–C8–C12 122°, N9–C8–C12 119°, C8–N9–O10 118°, C8–N9–O11 118°, O10–N9–O11 125°, C8–C12–C13 118°, C5–C13–C12 121°

N2=C4 Z: O3 and C5 on the same side

{"atoms": ["C", "N", "O", "C", "C", "C", "C", "C", "N", "O", "O", "C", "C", "H", "H", "H", "H", "H", "H", "H", "H"],
 "positions": [[3.615, 1.02, 1.262], [2.243, 0.503, 1.2], [1.817, 0.004, 2.285], [1.568, 0.585, 0.076], [0.214, 0.125, -0.139], [-0.584, -0.484, 0.841], [-1.876, -0.89, 0.532], [-2.361, -0.687, -0.748], [-3.725, -1.118, -1.07], [-4.384, -1.632, -0.177], [-4.121, -0.938, -2.212], [-1.599, -0.089, -1.743], [-0.314, 0.312, -1.429], [4.258, 0.197, 1.556], [3.917, 1.424, 0.301], [3.637, 1.788, 2.029], [2.097, 1.043, -0.745], [-0.183, -0.63, 1.829], [-2.505, -1.361, 1.27], [-2.013, 0.049, -2.728], [0.296, 0.78, -2.189]]}

C=C(C)N[C@H](C(=O)O)c1ccc(F)cc1

Angles: C1–C2–C3 123°, C1–C2–N4 124°, C3–C2–N4 113°, C2–N4–C5 120°, N4–C5–C6 108°, N4–C5–C9 113°, C6–C5–C9 111°, C5–C6–O7 125°, C5–C6–O8 112°, O7–C6–O8 123°, C5–C9–C10 120°, C5–C9–C15 120°, C10–C9–C15 119°, C9–C10–C11 121°, C10–C11–C12 118°, C11–C12–F13 119°, C11–C12–C14 122°, F13–C12–C14 119°, C12–C14–C15 119°, C9–C15–C14 121°

C5 [C@H]: H22, C6, C9 anticlockwise seen from N4

{"atoms": ["C", "C", "C", "N", "C", "C", "O", "O", "C", "C", "C", "C", "F", "C", "C", "H", "H", "H", "H", "H", "H", "H", "H", "H", "H", "H", "H"],
 "positions": [[-0.51, 0.103, -2.449], [-1.322, 0.82, -1.657], [-2.181, 1.933, -2.174], [-1.42, 0.643, -0.284], [-0.887, -0.54, 0.326], [-1.647, -0.779, 1.619], [-2.52, -0.069, 2.044], [-1.245, -1.9, 2.233], [0.607, -0.457, 0.594], [1.394, -1.605, 0.55], [2.756, -1.542, 0.814], [3.31, -0.313, 1.122], [4.627, -0.241, 1.375], [2.557, 0.846, 1.17], [1.196, 0.766, 0.902], [-0.468, 0.325, -3.504], [0.138, -0.672, -2.071], [-3.233, 1.744, -1.952], [-2.067, 2.037, -3.249], [-1.908, 2.876, -1.7], [-2.276, 0.961, 0.145], [-1.067, -1.424, -0.302], [-1.772, -1.978, 3.038], [0.941, -2.557, 0.308], [3.383, -2.419, 0.779], [3.034, 1.785, 1.407], [0.584, 1.656, 0.914]]}

C[S@](=O)[C@@H](O)[C@H](O)CC1CCC1

Angles: C1–S2–O3 107°, C1–S2–C4 97°, O3–S2–C4 105°, S2–C4–O5 113°, S2–C4–C6 106°, O5–C4–C6 111°, C4–C6–O7 108°, C4–C6–C8 112°, O7–C6–C8 108°, C6–C8–C9 112°, C8–C9–C10 113°, C8–C9–C12 113°, C10–C9–C12 88°, C9–C10–C11 89°, C10–C11–C12 88°, C9–C12–C11 89°

C4 [C@@H]: H16, O5, C6 clockwise seen from S2
C6 [C@H]: H18, O7, C8 anticlockwise seen from C4

{"atoms": ["C", "S", "O", "C", "O", "C", "O", "C", "C", "C", "C", "C", "H", "H", "H", "H", "H", "H", "H", "H", "H", "H", "H", "H", "H", "H", "H", "H"],
 "positions": [[-0.49, -0.764, 4.389], [0.196, 0.328, 3.153], [-0.64, 1.571, 3.163], [-0.353, -0.621, 1.666], [-1.656, -1.088, 1.777], [-0.215, 0.344, 0.48], [-1.315, 1.239, 0.516], [-0.248, -0.386, -0.849], [-0.022, 0.544, -2.028], [0.091, -0.214, -3.373], [1.63, -0.168, -3.238], [1.461, 0.965, -2.199], [0.033, -1.718, 4.343], [-1.551, -0.892, 4.19], [-0.322, -0.288, 5.351], [0.333, -1.466, 1.588], [-2.212, -0.37, 1.442], [0.728, 0.895, 0.577], [-1.242, 1.725, 1.354], [-1.215, -0.884, -0.945], [0.521, -1.166, -0.839], [-0.747, 1.354, -1.992], [-0.384, -1.193, -3.426], [-0.257, 0.394, -4.205], [2.024, -1.077, -2.787], [2.206, 0.054, -4.132], [1.548, 1.947, -2.66], [2.097, 0.937, -1.315]]}

OB(O)[SiH2]OCc1ccco1

Angles: O1–B2–O3 118°, O1–B2–Si4 124°, O3–B2–Si4 118°, B2–Si4–O5 111°, Si4–O5–C6 124°, O5–C6–C7 113°, C6–C7–C8 134°, C6–C7–O11 117°, C8–C7–O11 110°, C7–C8–C9 107°, C8–C9–C10 106°, C9–C10–O11 111°, C7–O11–C10 107°

{"atoms": ["O", "B", "O", "Si", "O", "C", "C", "C", "C", "C", "O", "H", "H", "H", "H", "H", "H", "H", "H", "H"],
 "positions": [[-1.474, -0.626, 1.31], [-2.152, 0.225, 0.489], [-3.468, -0.034, 0.255], [-1.327, 1.869, -0.363], [0.232, 2.079, 0.157], [1.355, 1.46, -0.445], [1.376, -0.013, -0.257], [1.946, -0.833, 0.666], [1.547, -2.166, 0.328], [0.76, -2.052, -0.769], [0.643, -0.752, -1.143], [-0.541, -0.416, 1.405], [-3.762, -0.823, 0.719], [-2.042, 3.092, 0.044], [-1.33, 1.784, -1.844], [2.244, 1.885, 0.019], [1.382, 1.684, -1.515], [2.58, -0.523, 1.477], [1.807, -3.079, 0.834], [0.228, -2.763, -1.372]]}

CC(=O)N/C=C/C=C\C=C\CC(=O)O

Angles: C1–C2–O3 122°, C1–C2–N4 116°, O3–C2–N4 123°, C2–N4–C5 123°, N4–C5–C6 123°, C5–C6–C7 125°, C6–C7–C8 126°, C7–C8–C9 124°, C8–C9–C10 126°, C9–C10–C11 122°, C10–C11–C12 110°, C11–C12–O13 125°, C11–C12–O14 111°, O13–C12–O14 124°

C5=C6 E: N4 and C7 on opposite sides
C7=C8 Z: C6 and C9 on the same side
C9=C10 E: C8 and C11 on opposite sides

{"atoms": ["C", "C", "O", "N", "C", "C", "C", "C", "C", "C", "C", "C", "O", "O", "H", "H", "H", "H", "H", "H", "H", "H", "H", "H", "H", "H", "H"],
 "positions": [[0.358, -4.111, 0.392], [0.413, -2.675, -0.054], [-0.205, -2.285, -1.032], [1.181, -1.85, 0.713], [1.295, -0.478, 0.482], [1.915, 0.361, 1.326], [2.015, 1.807, 1.137], [1.076, 2.605, 0.584], [-0.223, 2.136, 0.145], [-1.018, 2.746, -0.744], [-2.296, 2.12, -1.246], [-2.245, 0.625, -1.038], [-2.799, 0.036, -0.144], [-1.437, 0.038, -1.928], [-0.632, -4.303, 0.8], [0.492, -4.749, -0.476], [1.106, -4.353, 1.144], [1.611, -2.235, 1.535], [0.849, -0.159, -0.447], [2.397, -0.05, 2.207], [2.93, 2.267, 1.487], [1.306, 3.656, 0.453], [-0.544, 1.186, 0.554], [-0.727, 3.695, -1.176], [-3.169, 2.515, -0.727], [-2.403, 2.326, -2.311], [-1.245, -0.873, -1.636]]}

COC(=O)CC[C@H](Cl)CC(C)=O

Angles: C1–O2–C3 115°, O2–C3–O4 123°, O2–C3–C5 111°, O4–C3–C5 125°, C3–C5–C6 113°, C5–C6–C7 114°, C6–C7–Cl8 110°, C6–C7–C9 112°, Cl8–C7–C9 109°, C7–C9–C10 112°, C9–C10–C11 117°, C9–C10–O12 121°, C11–C10–O12 122°

C7 [C@H]: H20, Cl8, C9 anticlockwise seen from C6

{"atoms": ["C", "O", "C", "O", "C", "C", "C", "Cl", "C", "C", "C", "O", "H", "H", "H", "H", "H", "H", "H", "H", "H", "H", "H", "H", "H"],
 "positions": [[-0.986, 0.475, -3.875], [0.099, -0.158, -3.186], [-0.056, -0.244, -1.86], [-1.032, 0.168, -1.278], [1.125, -0.918, -1.214], [1.002, -0.989, 0.297], [1.096, 0.359, 0.991], [2.741, 1.053, 0.748], [0.828, 0.256, 2.484], [-0.589, -0.205, 2.781], [-1.714, 0.605, 2.191], [-0.792, -1.186, 3.463], [-0.72, 0.443, -4.925], [-1.097, 1.503, -3.538], [-1.913, -0.062, -3.696], [1.203, -1.917, -1.645], [2.027, -0.384, -1.513], [0.039, -1.435, 0.56], [1.78, -1.64, 0.699], [0.42, 1.072, 0.527], [0.973, 1.238, 2.939], [1.52, -0.446, 2.945], [-2.655, 0.293, 2.632], [-1.551, 1.67, 2.359], [-1.748, 0.447, 1.111]]}

CS(=O)(=O)/C=C/c1cccc(OC(F)(F)F)c1

Angles: C1–S2–O3 108°, C1–S2–O4 108°, C1–S2–C5 103°, O3–S2–O4 121°, O3–S2–C5 109°, O4–S2–C5 108°, S2–C5–C6 120°, C5–C6–C7 126°, C6–C7–C8 119°, C6–C7–C17 122°, C8–C7–C17 119°, C7–C8–C9 121°, C8–C9–C10 120°, C9–C10–C11 119°, C10–C11–O12 118°, C10–C11–C17 122°, O12–C11–C17 119°, C11–O12–C13 116°, O12–C13–F14 108°, O12–C13–F15 112°, O12–C13–F16 112°, F14–C13–F15 109°, F14–C13–F16 109°, F15–C13–F16 107°, C7–C17–C11 119°

C5=C6 E: S2 and C7 on opposite sides

{"atoms": ["C", "S", "O", "O", "C", "C", "C", "C", "C", "C", "C", "O", "C", "F", "F", "F", "C", "H", "H", "H", "H", "H", "H", "H", "H", "H"],
 "positions": [[0.201, 4.365, 0.555], [-0.941, 3.312, 1.394], [-0.518, 3.2, 2.759], [-2.264, 3.763, 1.077], [-0.709, 1.762, 0.609], [-0.188, 0.742, 1.298], [0.019, -0.62, 0.803], [0.697, -1.53, 1.615], [0.934, -2.832, 1.187], [0.494, -3.244, -0.063], [-0.183, -2.333, -0.862], [-0.686, -2.771, -2.091], [0.082, -2.515, -3.169], [-0.508, -3.05, -4.219], [1.304, -3.033, -3.056], [0.232, -1.208, -3.388], [-0.434, -1.039, -0.453], [0.061, 5.356, 0.98], [-0.037, 4.375, -0.505], [1.212, 4.01, 0.734], [-1.059, 1.711, -0.412], [0.113, 0.938, 2.321], [1.04, -1.213, 2.59], [1.46, -3.525, 1.827], [0.661, -4.248, -0.423], [-0.984, -0.377, -1.106]]}

O=C/C=C/[C@H](C=O)c1ccncc1

Angles: O1–C2–C3 124°, C2–C3–C4 120°, C3–C4–C5 126°, C4–C5–C6 111°, C4–C5–C8 115°, C6–C5–C8 110°, C5–C6–O7 124°, C5–C8–C9 121°, C5–C8–C13 122°, C9–C8–C13 118°, C8–C9–C10 119°, C9–C10–N11 124°, C10–N11–C12 117°, N11–C12–C13 124°, C8–C13–C12 119°

C5 [C@H]: H17, C6, C8 anticlockwise seen from C4
C3=C4 E: C2 and C5 on opposite sides

{"atoms": ["O", "C", "C", "C", "C", "C", "O", "C", "C", "C", "N", "C", "C", "H", "H", "H", "H", "H", "H", "H", "H", "H"],
 "positions": [[-0.936, 3.295, -2.653], [-0.553, 2.151, -2.741], [-0.199, 1.316, -1.585], [0.229, 0.064, -1.773], [0.64, -0.891, -0.693], [0.061, -2.279, -0.933], [-0.6, -2.582, -1.893], [0.308, -0.44, 0.707], [-1.007, -0.46, 1.166], [-1.273, -0.038, 2.462], [-0.336, 0.396, 3.308], [0.919, 0.417, 2.859], [1.288, 0.011, 1.581], [-0.446, 1.661, -3.726], [-0.306, 1.761, -0.604], [0.296, -0.321, -2.784], [1.728, -1.029, -0.751], [0.296, -3.015, -0.146], [-1.814, -0.792, 0.526], [-2.288, -0.047, 2.84], [1.668, 0.772, 3.554], [2.326, 0.052, 1.278]]}